## Calculated deprotonation enthalpies (isolated molecules, 298.15 K, machine-learned potential, ±2 kJ/mol)

### C=CCNS(=O)(=O)CCC

| ion formed | atom | deprotonation enthalpy (kJ/mol) |
| --- | --- | --- |
| C=CC[N-]S(=O)(=O)CCC | N | 1444 |
| C=CCNS(=O)(=O)[CH-]CC | C | 1535 |

### C=CCNS(=O)(=O)CCN

| ion formed | atom | deprotonation enthalpy (kJ/mol) |
| --- | --- | --- |
| C=CC[N-]S(=O)(=O)CCN | N | 1432 |
| C=CCNS(=O)(=O)[CH-]CN | C | 1520 |

### C=CCNS(=O)(=O)CCO

| ion formed | atom | deprotonation enthalpy (kJ/mol) |
| --- | --- | --- |
| C=CC[N-]S(=O)(=O)CCO | N | 1411 |
| C=CCNS(=O)(=O)[CH-]CO | C | 1514 |

### C=CCNS(=O)(=O)CCc1ccccc1

| ion formed | atom | deprotonation enthalpy (kJ/mol) |
| --- | --- | --- |
| C=CC[N-]S(=O)(=O)CCc1ccccc1 | N | 1442 |
| C=CCNS(=O)(=O)[CH-]Cc1ccccc1 | C | 1527 |